Computed proton affinities of CC(C)C1CC1CO (isolated molecules, 298.15 K, from a machine-learned potential, ±0.5 kcal/mol):

ion formed,atom,proton affinity (kcal/mol)
CC(C)C1CC1C[OH2+],O,193.2